# Calculated conformers (gas phase, atoms numbered as in the SMILES, hydrogens last, from a machine-learned potential, ±0.1 kcal/mol)

## C=CC[C@H]1CC[C@@H](c2cccs2)C1=O

conformer: shape | ΔE (kcal/mol)
1: C1-C2-C3-C4 119°; C2-C3-C4-C5 -59°; C6-C7-C8-C9 -152° | 0.00
2: C1-C2-C3-C4 -117°; C2-C3-C4-C5 70°; C6-C7-C8-C9 -137° | 0.05
3: C1-C2-C3-C4 115°; C2-C3-C4-C5 -57°; C6-C7-C8-C9 -143° | 0.11
4: C1-C2-C3-C4 -100°; C2-C3-C4-C5 -55°; C6-C7-C8-C9 165° | 0.16
5: C1-C2-C3-C4 -117°; C2-C3-C4-C5 69°; C6-C7-C8-C9 108° | 0.32

## C=CC[C@H]1CC[C@H](c2ccncc2)C1=O

1: C1-C2-C3-C4 -118°; C2-C3-C4-C5 67°; C6-C7-C8-C9 -177° | 0.00
2: C1-C2-C3-C4 116°; C2-C3-C4-C5 -60°; C6-C7-C8-C9 4° | 0.00
3: C1-C2-C3-C4 -99°; C2-C3-C4-C5 -53°; C6-C7-C8-C9 -178° | 0.43
4: C1-C2-C3-C4 118°; C2-C3-C4-C5 64°; C6-C7-C8-C9 111° | 0.62
5: C1-C2-C3-C4 -99°; C2-C3-C4-C5 -55°; C6-C7-C8-C9 107° | 0.63

## CC#C[C@H]1CC[C@H](C#CC)C1=O

1: differs in other angles | 0.00
2: differs in other angles | 0.30

## CC#C[C@H]1CC[C@@H](C(C)(C)C)C1=O

1: C6-C7-C8-C9 72° | 0.00
2: C6-C7-C8-C9 178° | 1.95

## CC#C[C@H]1CC[C@H](C(N)=O)C1=O

1: C6-C7-C8-N9 -171°; C7-C8-N9-H22 172°; hydrogen bond N9-H···O12 2.09 Å | 0.00
2: C6-C7-C8-N9 -171°; C7-C8-N9-H22 173°; hydrogen bond N9-H···O12 2.10 Å | 0.02
3: C6-C7-C8-N9 -174°; C7-C8-N9-H22 20°; hydrogen bond N9-H···O12 2.16 Å | 0.15
4: C6-C7-C8-N9 -174°; C7-C8-N9-H22 172°; hydrogen bond N9-H···O12 2.16 Å | 0.15

## CC#C[C@H]1CC[C@@H](C(N)=O)C1=O

1: C6-C7-C8-N9 173°; C7-C8-N9-H22 -19°; hydrogen bond N9-H···O12 2.16 Å | 0.00
2: C6-C7-C8-N9 173°; C7-C8-N9-H22 -19°; hydrogen bond N9-H···O12 2.15 Å | 0.01
3: C6-C7-C8-N9 169°; C7-C8-N9-H22 -19°; hydrogen bond N9-H···O12 2.10 Å | 0.11
4: C6-C7-C8-N9 169°; C7-C8-N9-H22 -173°; hydrogen bond N9-H···O12 2.09 Å | 0.12